**Effects of one substituent (calculated, isolated molecules, 298.15 K, ±2 kJ/mol)**

Bond dissociation enthalpy:

substituent: molecule | product | bond dissociation enthalpy (kJ/mol)
- 2-thienyl: O=C(CBr)Cc1cccs1 | O=[C]Cc1cccs1 + [CH2]Br | 345.8
- amino: NCC(=O)CBr | NC[C]=O + [CH2]Br | 336.9
- acetyl: CC(=O)CC(=O)CBr | CC(=O)C[C]=O + [CH2]Br | 344.2
- aminomethyl: NCCC(=O)CBr | NCC[C]=O + [CH2]Br | 341.6
- acetamido: CC(=O)NCC(=O)CBr | CC(=O)NC[C]=O + [CH2]Br | 346.4

- silyl: CC(=O)OC1=CC([SiH3])C1 | CC(=O)OC1=[C]C([SiH3])C1 + [H] | 481.8
- benzyl: CC(=O)OC1=CC(Cc2ccccc2)C1 | CC(=O)OC1=[C]C(Cc2ccccc2)C1 + [H] | 481.3
- H: CC(=O)OC1=CCC1 | CC(=O)OC1=[C]CC1 + [H] | 481.8
- 2-furyl: CC(=O)OC1=CC(c2ccco2)C1 | CC(=O)OC1=[C]C(c2ccco2)C1 + [H] | 483.5
- cyano: CC(=O)OC1=CC(C#N)C1 | CC(=O)OC1=[C]C(C#N)C1 + [H] | 488.9

Proton affinity:

substituent: molecule | product | proton affinity (kJ/mol)
- cyano: N#CC1CCOC1=O | N#CC1CCOC1=[OH+] | 784.8
- bromo: O=C1OCCC1Br | [OH+]=C1OCCC1Br | 819.7
- hydroxy: O=C1OCCC1O | OC1CCOC1=[OH+] | 824.8
- trifluoromethyl: O=C1OCCC1C(F)(F)F | [OH+]=C1OCCC1C(F)(F)F | 804.1
- ethyl: CCC1CCOC1=O | CCC1CCOC1=[OH+] | 849.9